## Bonds broken and formed (computed, isolated molecules, 298.15 K, bond dissociation enthalpies in kJ/mol, ±2 kJ/mol)

N#CC1CNC(=O)C1 + water, O -> O=C1CC(O)CN1 + hydrogen cyanide, C#N
Broken: C-C in N#CC1CNC(=O)C1 487.0, O-H in water, O 496.4
Formed: C-O in O=C1CC(O)CN1 392.0, C-H in hydrogen cyanide, C#N 528.3
ΔH = 983.4 - 920.3 = 63.1 kJ/mol

N#CN1CC(Br)CC1=O + methane, C -> CN1CC(Br)CC1=O + hydrogen cyanide, C#N
Broken: N-C in N#CN1CC(Br)CC1=O 483.1, C-H in methane, C 438.0
Formed: N-C in CN1CC(Br)CC1=O 394.7, C-H in hydrogen cyanide, C#N 528.3
ΔH = 921.1 - 923.0 = -1.9 kJ/mol